Enthalpies of homolysis of CC(C)(C)CC(=O)O (computed, isolated molecules, 298.15 K, machine-learned potential, ±1.9 kJ/mol)

bond: radicals formed, enthalpy of homolysis (kJ/mol)
- O-H: CC(C)(C)CC([O])=O + [H], 455
- C-O: CC(C)(C)C[C]=O + [OH], 454
- C-H: [CH2]C(C)(C)CC(=O)O + [H], 430
- C-H: CC(C)(C)[CH]C(=O)O + [H], 396
- C-C: [CH2]C(C)(C)C + O=[C]O, 389
- C-C: [CH3] + C[C](C)CC(=O)O, 363
- C-C: C[C](C)C + [CH2]C(=O)O, 347